Computed tautomeric equilibria (gas phase, 298.15 K, ±1.7 kJ/mol)

tautomer A	tautomer B	ΔH (A to B) (kJ/mol)	ΔG (A to B) (kJ/mol)
CNC(=O)C(N)COC	CNC(O)C(=N)COC	89.6	92.8
CNC(=O)C(N)COC	CNC(O)C(N)=COC	104.5	105.8
CNC(=O)C(N)COC	CN=C(O)C(N)COC	62.3	62.4
CNC(=O)C(N)COC	CNC(O)=C(N)COC	111.4	114.0